Calculated heats of reaction (gas phase, 298.15 K, machine-learned potential, ±0.02 eV)

{"reaction": "CC(O)CC(C)(C)C -> C=CCC(C)(C)C + O (water)", "reaction_enthalpy_ev": 0.446}
{"reaction": "CC(O)CC(C)(C)C -> CC(=O)CC(C)(C)C + [H][H] (hydrogen)", "reaction_enthalpy_ev": 0.530}
{"reaction": "CC(O)CC(F)F + C (methane) -> CCC(F)F + CCO (ethanol)", "reaction_enthalpy_ev": 0.294}
{"reaction": "CC(O)CC(F)F -> CC(=O)CC(F)F + [H][H] (hydrogen)", "reaction_enthalpy_ev": 0.682}
{"reaction": "CC(O)CC(N)=O -> C=CCC(N)=O + O (water)", "reaction_enthalpy_ev": 0.714}
{"reaction": "CC(O)CC(N)=O + O (water) -> CC(O)CC(=O)O + N (ammonia)", "reaction_enthalpy_ev": 0.057}